Distorted molecules: calculated positions (bohr), relaxed positions (bohr), forces (hartree/bohr, ±0.00018) and work on the way back, half of force times distance (hartree); atoms in the order of the SMILES, hydrogens last

## Nc1cccc(/C=C/[C@H]2CO2)c1

{"atoms": ["N", "C", "C", "C", "C", "C", "C", "C", "C", "C", "O", "C", "H", "H", "H", "H", "H", "H", "H", "H", "H", "H", "H"],
 "positions": [[-2.451, -6.349, -3.394], [-1.506, -4.877, -1.474], [-1.171, -5.9, 0.873], [-0.351, -4.41, 2.944], [0.044, -1.818, 2.628], [-0.377, -0.724, 0.204], [0.001, 1.965, -0.274], [0.244, 3.804, 1.38], [0.76, 6.48, 0.789], [3.076, 7.362, -0.428], [0.755, 7.067, -1.831], [-1.09, -2.246, -1.781], [-2.003, -8.201, -3.255], [-2.049, -5.697, -5.157], [-1.461, -7.881, 1.27], [0.05, -5.191, 4.755], [0.671, -0.645, 4.171], [0.087, 2.481, -2.249], [0.269, 3.33, 3.43], [-0.312, 7.81, 1.919], [4.496, 5.924, -0.919], [3.662, 9.188, -0.236], [-1.487, -1.444, -3.563]],
 "relaxed_positions": [[-2.459, -6.339, -3.41], [-1.543, -4.862, -1.425], [-1.135, -5.911, 0.956], [-0.335, -4.386, 2.941], [0.068, -1.82, 2.595], [-0.345, -0.735, 0.219], [0.024, 1.965, -0.288], [0.334, 3.774, 1.449], [0.735, 6.459, 0.788], [3.067, 7.316, -0.452], [0.761, 7.081, -1.832], [-1.135, -2.277, -1.767], [-2.056, -8.191, -3.257], [-2.03, -5.679, -5.141], [-1.445, -7.912, 1.25], [-0.009, -5.224, 4.774], [0.725, -0.677, 4.153], [0.009, 2.538, -2.256], [0.288, 3.346, 3.451], [-0.254, 7.828, 1.952], [4.483, 5.914, -0.911], [3.719, 9.236, -0.181], [-1.466, -1.445, -3.609]],
 "forces": [[-0.0001, -0.0063, -0.0264], [0.0005, 0.0238, 0.0051], [0.0143, -0.0018, 0.0423], [-0.0012, 0.0216, -0.0255], [-0.0065, -0.0086, -0.0162], [0.0071, -0.0037, 0.0241], [-0.0021, -0.008, -0.0242], [0.0144, 0.0041, 0.0457], [-0.0151, -0.0039, -0.0045], [-0.0092, -0.059, -0.0156], [0.0058, 0.0063, -0.0006], [-0.0056, -0.0268, 0.0086], [-0.0015, 0.0036, 0.0005], [-0.0026, -0.0029, 0.0075], [-0.0022, -0.0028, -0.0062], [-0.0015, -0.0101, 0.0082], [0.0009, -0.0009, 0.0017], [-0.0017, 0.0017, -0.0034], [-0.0038, 0.0058, -0.0152], [0.0021, 0.0024, 0.0017], [-0.006, 0.0092, 0.0044], [0.0155, 0.0464, 0.0068], [-0.0013, 0.0099, -0.0188]],
 "work": [[0.0002], [0.0003], [0.002], [0.0003], [0.0002], [0.0003], [0.0001], [0.0022], [0.0002], [0.0016], [0.0001], [0.0006], [0.0001], [0.0], [0.0001], [0.0003], [0.0], [0.0001], [-0.0001], [0.0001], [0.0], [0.0017], [0.0004]]}

Sum of the work: 0.0108 hartree. Energy above the relaxed shape: 0.0107 hartree

## COC(=O)C(=O)/C=C/[C@H](O)c1ccc(C)cc1

{"atoms": ["C", "O", "C", "O", "C", "O", "C", "C", "C", "O", "C", "C", "C", "C", "C", "C", "C", "H", "H", "H", "H", "H", "H", "H", "H", "H", "H", "H", "H", "H", "H"],
 "positions": [[-7.92, -8.326, 4.011], [-6.363, -6.169, 4.519], [-5.777, -4.823, 2.488], [-6.46, -5.289, 0.364], [-4.065, -2.568, 3.13], [-3.275, -2.39, 4.972], [-3.63, -0.794, 1.026], [-2.094, 1.18, 1.367], [-1.467, 3.089, -0.615], [-2.939, 2.572, -2.793], [1.337, 3.048, -1.181], [2.87, 5.087, -0.563], [5.451, 5.022, -1.081], [6.543, 2.927, -2.231], [9.318, 2.861, -2.834], [4.986, 0.883, -2.849], [2.419, 0.934, -2.331], [-8.248, -9.204, 5.831], [-9.69, -7.736, 3.15], [-6.947, -9.613, 2.743], [-4.569, -1.136, -0.751], [-1.185, 1.438, 3.186], [-1.939, 4.963, 0.138], [-2.28, 3.574, -4.153], [2.053, 6.735, 0.33], [6.622, 6.623, -0.586], [10.334, 4.318, -1.798], [9.639, 3.174, -4.846], [10.134, 1.036, -2.353], [5.806, -0.77, -3.734], [1.237, -0.663, -2.809]],
 "relaxed_positions": [[-7.92, -8.326, 4.011], [-6.363, -6.169, 4.519], [-5.777, -4.823, 2.488], [-6.46, -5.289, 0.364], [-4.065, -2.568, 3.13], [-3.166, -2.366, 5.222], [-3.63, -0.794, 1.026], [-2.094, 1.18, 1.367], [-1.467, 3.089, -0.615], [-2.939, 2.572, -2.793], [1.337, 3.048, -1.181], [2.87, 5.087, -0.563], [5.451, 5.022, -1.081], [6.543, 2.927, -2.231], [9.318, 2.861, -2.834], [4.986, 0.883, -2.849], [2.419, 0.934, -2.331], [-8.248, -9.204, 5.831], [-9.69, -7.736, 3.15], [-6.947, -9.613, 2.743], [-4.569, -1.136, -0.751], [-1.185, 1.438, 3.186], [-1.939, 4.963, 0.138], [-2.28, 3.574, -4.153], [2.053, 6.735, 0.33], [6.622, 6.623, -0.586], [10.334, 4.318, -1.798], [9.639, 3.174, -4.846], [10.134, 1.036, -2.353], [5.806, -0.77, -3.734], [1.237, -0.663, -2.809]],
 "forces": [[-0.0001, 0.0003, 0.0007], [0.0, -0.0009, 0.0016], [-0.0083, -0.0054, -0.0138], [-0.0021, -0.003, -0.001], [-0.1311, -0.0308, -0.3018], [0.1434, 0.0327, 0.3342], [-0.0007, 0.0082, -0.0184], [-0.0028, -0.0034, -0.0003], [0.0005, 0.0005, -0.0001], [0.0, 0.0001, -0.0001], [-0.0004, 0.0006, 0.0], [0.0001, -0.0004, -0.0002], [-0.0004, 0.0002, 0.0001], [0.0006, -0.0005, -0.0003], [-0.0004, 0.0006, 0.0002], [-0.0001, 0.0001, -0.0001], [0.0007, 0.0001, 0.0001], [-0.0001, -0.0001, -0.0001], [0.0003, -0.0001, 0.0], [0.0, -0.0003, -0.0004], [0.0007, 0.0015, -0.0008], [0.0003, 0.0003, 0.0002], [0.0001, -0.0001, -0.0002], [0.0, 0.0001, 0.0002], [-0.0001, 0.0002, 0.0], [0.0002, 0.0002, 0.0001], [-0.0001, -0.0002, -0.0002], [0.0, 0.0, 0.0], [0.0002, -0.0004, 0.0001], [-0.0001, 0.0002, 0.0001], [-0.0003, -0.0002, 0.0]],
 "work": [[0.0], [0.0], [0.0], [0.0], [0.0], [0.05], [0.0], [0.0], [0.0], [0.0], [0.0], [0.0], [0.0], [0.0], [0.0], [0.0], [0.0], [0.0], [0.0], [0.0], [0.0], [0.0], [0.0], [0.0], [0.0], [0.0], [0.0], [0.0], [0.0], [0.0], [0.0]]}

Sum of the work: 0.0500 hartree. Energy above the relaxed shape: 0.0424 hartree

## C=CCC(=O)CC(=O)c1ccncc1

{"atoms": ["C", "C", "C", "C", "O", "C", "C", "O", "C", "C", "C", "N", "C", "C", "H", "H", "H", "H", "H", "H", "H", "H", "H", "H", "H"],
 "positions": [[-3.405, 0.283, 3.456], [-2.878, 2.336, 2.252], [-4.026, 3.11, -0.285], [-1.727, 3.431, -1.886], [-0.522, 5.403, -1.587], [-1.151, 1.475, -3.593], [-0.74, -1.427, -2.388], [-2.302, -2.782, -2.347], [1.788, -1.781, -0.851], [3.515, -0.185, -0.427], [5.409, -0.589, 0.811], [6.221, -2.978, 1.853], [4.148, -4.583, 1.476], [2.027, -4.147, 0.308], [-4.458, -1.303, 2.416], [-2.897, -0.54, 5.184], [-1.952, 3.636, 3.632], [-4.814, 4.95, -0.145], [-5.197, 1.748, -1.066], [0.823, 1.705, -4.656], [-2.956, 1.043, -5.211], [3.271, 1.82, -1.217], [7.27, 0.836, 1.258], [4.579, -6.387, 2.471], [0.606, -5.439, -0.003]],
 "relaxed_positions": [[-3.594, 0.092, 3.453], [-3.128, 2.347, 2.438], [-3.959, 3.107, -0.174], [-1.63, 3.455, -1.806], [-0.304, 5.307, -1.642], [-0.993, 1.313, -3.622], [-0.763, -1.202, -2.267], [-2.483, -2.719, -2.305], [1.621, -1.742, -0.855], [3.53, 0.041, -0.555], [5.665, -0.633, 0.827], [6.003, -2.9, 1.87], [4.151, -4.594, 1.568], [1.943, -4.113, 0.242], [-4.63, -1.34, 2.428], [-2.937, -0.372, 5.329], [-2.047, 3.745, 3.471], [-4.944, 4.917, -0.111], [-5.199, 1.669, -0.967], [0.737, 1.804, -4.615], [-2.547, 1.12, -4.96], [3.381, 1.924, -1.33], [7.176, 0.718, 1.1], [4.462, -6.421, 2.432], [0.485, -5.529, 0.051]],
 "forces": [[-0.0452, -0.1007, -0.0379], [-0.0054, 0.0515, 0.0257], [0.0498, 0.0085, 0.0291], [-0.0066, 0.0681, 0.0295], [0.0029, -0.0226, -0.0117], [0.0324, -0.0924, -0.1041], [0.1671, 0.2004, 0.0234], [-0.1653, -0.1612, -0.0037], [-0.1277, -0.1173, -0.0337], [-0.0894, 0.1978, -0.1173], [0.3041, -0.0502, 0.1645], [-0.0896, 0.0391, -0.0414], [0.1211, -0.0435, 0.0805], [-0.0392, 0.0483, -0.0487], [0.0089, 0.0255, 0.0091], [0.0174, 0.0121, 0.0283], [-0.0004, 0.0071, -0.0327], [-0.0144, 0.0124, 0.0029], [-0.0285, -0.0268, -0.006], [-0.0477, 0.007, 0.0166], [0.0553, 0.018, 0.05], [0.0043, -0.0283, 0.0108], [-0.0656, -0.0302, -0.0197], [-0.0118, 0.0085, -0.0142], [-0.0265, -0.0312, 0.0007]],
 "work": [[0.0139], [0.0033], [0.0033], [0.0017], [0.0017], [0.0116], [0.022], [0.0098], [0.0084], [0.0292], [0.0413], [0.0109], [0.0041], [0.0041], [-0.0012], [0.0027], [0.003], [0.0008], [0.0008], [0.0027], [0.0183], [-0.0018], [0.0064], [0.0008], [0.003]]}

Sum of the work: 0.2011 hartree. Energy above the relaxed shape: 0.1977 hartree

## N#C[C@H](N)C[SiH3]

{"atoms": ["N", "C", "C", "N", "C", "Si", "H", "H", "H", "H", "H", "H", "H", "H"],
 "positions": [[-3.01, -4.417, -0.479], [-2.042, -2.589, 0.443], [-0.727, 0.191, 1.574], [-2.567, 1.751, 2.309], [0.3, 1.235, -0.668], [3.291, -0.587, -2.074], [0.248, -0.46, 3.079], [-3.987, 0.792, 4.031], [-4.077, 1.907, 1.087], [1.249, 3.138, 0.124], [-0.618, 1.768, -2.12], [4.886, 1.423, -4.148], [4.977, -1.067, 0.035], [3.068, -2.846, -3.38]],
 "relaxed_positions": [[-2.685, -4.454, -0.265], [-1.885, -2.552, 0.461], [-0.947, -0.085, 1.401], [-2.954, 1.491, 2.431], [0.458, 1.319, -0.693], [3.321, -0.328, -2.0], [0.365, -0.5, 2.938], [-3.904, 0.565, 3.809], [-4.222, 1.908, 1.06], [1.04, 3.136, 0.089], [-0.854, 1.723, -2.235], [4.635, 1.417, -3.73], [5.026, -1.0, 0.105], [2.605, -2.643, -3.373]],
 "forces": [[0.0296, 0.0586, 0.0293], [-0.011, -0.0322, -0.0109], [-0.0748, -0.0915, -0.0659], [-0.1487, 0.0137, 0.1058], [0.1907, 0.0155, 0.0644], [0.0172, 0.0767, -0.0076], [0.0495, -0.0145, 0.0388], [0.0646, 0.0355, -0.0576], [0.0217, 0.0043, -0.0043], [-0.0136, -0.0355, -0.0228], [-0.0898, 0.0308, -0.0933], [-0.0279, -0.0299, 0.0342], [0.0056, -0.0004, 0.0081], [-0.0132, -0.0311, -0.0181]],
 "work": [[0.0069], [-0.0016], [0.0266], [0.0334], [0.0149], [0.0099], [0.0005], [0.005], [-0.0015], [0.0019], [0.0153], [0.0107], [0.0004], [-0.0002]]}

Sum of the work: 0.1222 hartree. Energy above the relaxed shape: 0.1389 hartree